# Computed tautomers (gas phase, 298.15 K, ±0.5 kcal/mol)

tautomer A	tautomer B	ΔH (A to B) (kcal/mol)	ΔG (A to B) (kcal/mol)	B at equilibrium (%)
OC(O)=Cc1ccc(F)o1	O=C(O)Cc1ccc(F)o1	-17.2	-17.6	>99
O=C(O)C1C=CC(=N[N+](=O)[O-])O1	O=C(O)c1ccc(N[N+](=O)[O-])o1	-6.4	-6.5	>99
O=C(O)C1=CCC(=N[N+](=O)[O-])O1	O=C(O)c1ccc(N[N+](=O)[O-])o1	-7.9	-7.6	>99
O=[N+]([O-])N=C1C=CC(=C(O)O)O1	O=C(O)c1ccc(N[N+](=O)[O-])o1	-21.0	-20.6	>99
O=CC1C=CC(=C2CC2)O1	O=Cc1ccc(C2CC2)o1	-29.9	-29.1	>99
OC=c1ccc(=C2CC2)o1	O=Cc1ccc(C2CC2)o1	-28.6	-28.4	>99
OC=c1ccc(=Cc2ccccc2)o1	O=Cc1ccc(Cc2ccccc2)o1	-13.2	-13.6	>99
O=CC1C=CC(=Cc2ccccc2)O1	O=Cc1ccc(Cc2ccccc2)o1	-14.3	-14.1	>99
O=[N+]([O-])N=C1CC=C(c2ccccc2)O1	O=[N+]([O-])Nc1ccc(-c2ccccc2)o1	-5.7	-5.4	>99
O=[N+]([O-])N=C1CC=C([N+](=O)[O-])O1	O=[N+]([O-])Nc1ccc([N+](=O)[O-])o1	-8.3	-8.0	>99
O=[N+]([O-])N=C1CC=CO1	O=[N+]([O-])Nc1ccco1	-6.3	-6.2	>99
O=C1CC=C(c2ccc([N+](=O)[O-])cc2)O1	O=[N+]([O-])c1ccc(-c2ccc(O)o2)cc1	9.4	9.2	<1
O=[N+]([O-])C1=CCC(=S)O1	O=[N+]([O-])c1ccc(S)o1	-7.6	-8.0	>99
O=C1CC=C(C2CO2)O1	Oc1ccc(C2CO2)o1	11.4	11.1	<1
S=C1CC=C(c2ccccc2)O1	Sc1ccc(-c2ccccc2)o1	-4.7	-5.1	>99
S=C1CC=C(C2CO2)O1	Sc1ccc(C2CO2)o1	-4.3	-4.7	>99